Electron affinities of radicals, computed (gas phase, 298.15 K, machine-learned potential, ±0.5 kcal/mol)

| radical | anion | electron affinity (kcal/mol) |
| --- | --- | --- |
| CCCC[CH]C(=O)O | CCCC[CH-]C(=O)O | 40.9 |
| CCCCCC([O])=O | CCCCCC(=O)[O-] | 77.5 |
| CCCCC[NH] | CCCCC[NH-] | 16.5 |